# Calculated effects of one substituent (isolated molecules, 298.15 K, from a machine-learned potential, ±0.6 kcal/mol)

## Bond dissociation enthalpy

substituent                molecule                   product                             bond dissociation enthalpy (kcal/mol)
hydroxy                    NCC(O)CF                   N[CH]C(O)CF + [H]                   92.5
bromo                      NCC(Br)CF                  N[CH]C(Br)CF + [H]                  86.8
H                          NCCCF                      N[CH]CCF + [H]                      91.3
amino                      NCC(N)CF                   N[CH]C(N)CF + [H]                   92.0
4-(trifluoromethyl)phenyl  NCC(CF)c1ccc(C(F)(F)F)cc1  N[CH]C(CF)c1ccc(C(F)(F)F)cc1 + [H]  91.4
4-aminophenyl              NCC(CF)c1ccc(N)cc1         N[CH]C(CF)c1ccc(N)cc1 + [H]         91.2
methyl                     CC(CN)CF                   CC([CH]N)CF + [H]                   92.5

substituent      molecule                         product                                  bond dissociation enthalpy (kcal/mol)
methylthio       CSc1cccc(C(=O)NCC(=O)O)c1        CSc1cc[c]c(C(=O)NCC(=O)O)c1 + [H]        111.9
tert-butyl       CC(C)(C)c1cccc(C(=O)NCC(=O)O)c1  CC(C)(C)c1cc[c]c(C(=O)NCC(=O)O)c1 + [H]  111.4
fluoro           O=C(O)CNC(=O)c1cccc(F)c1         O=C(O)CNC(=O)c1[c]ccc(F)c1 + [H]         112.1
trifluoromethyl  O=C(O)CNC(=O)c1cccc(C(F)(F)F)c1  O=C(O)CNC(=O)c1[c]ccc(C(F)(F)F)c1 + [H]  111.8
vinyl            C=Cc1cccc(C(=O)NCC(=O)O)c1       C=Cc1cc[c]c(C(=O)NCC(=O)O)c1 + [H]       111.5
aminomethyl      NCc1cccc(C(=O)NCC(=O)O)c1        NCc1cc[c]c(C(=O)NCC(=O)O)c1 + [H]        111.2
methyl           Cc1cccc(C(=O)NCC(=O)O)c1         Cc1cc[c]c(C(=O)NCC(=O)O)c1 + [H]         111.4
ethynyl          C#Cc1cccc(C(=O)NCC(=O)O)c1       C#Cc1cc[c]c(C(=O)NCC(=O)O)c1 + [H]       111.7
hydroxymethyl    O=C(O)CNC(=O)c1cccc(CO)c1        O=C(O)CNC(=O)c1[c]ccc(CO)c1 + [H]        111.4
bromo            O=C(O)CNC(=O)c1cccc(Br)c1        O=C(O)CNC(=O)c1[c]ccc(Br)c1 + [H]        111.9
cyano            N#Cc1cccc(C(=O)NCC(=O)O)c1       N#Cc1cc[c]c(C(=O)NCC(=O)O)c1 + [H]       111.8
ethyl            CCc1cccc(C(=O)NCC(=O)O)c1        CCc1cc[c]c(C(=O)NCC(=O)O)c1 + [H]        111.4

## Imine formation with methylamine with CN

substituent                molecule                       product                             reaction enthalpy (kcal/mol)
benzyl                     CN(C)CC(=O)Cc1ccccc1           CN=C(Cc1ccccc1)CN(C)C + O           -0.6
4-(trifluoromethyl)phenyl  CN(C)CC(=O)c1ccc(C(F)(F)F)cc1  CN=C(CN(C)C)c1ccc(C(F)(F)F)cc1 + O  -0.6
allyl                      C=CCC(=O)CN(C)C                C=CCC(CN(C)C)=NC + O                -1.0
difluoromethyl             CN(C)CC(=O)C(F)F               CN=C(CN(C)C)C(F)F + O               -5.8
carboxymethyl              CN(C)CC(=O)CC(=O)O             CN=C(CC(=O)O)CN(C)C + O             -1.8
aminomethyl                CN(C)CC(=O)CN                  CN=C(CN)CN(C)C + O                  0.0
vinyl                      C=CC(=O)CN(C)C                 C=CC(CN(C)C)=NC + O                 -1.1
propargyl                  C#CCC(=O)CN(C)C                C#CCC(CN(C)C)=NC + O                -1.4
H                          CN(C)CC=O                      CN=CCN(C)C + O                      -5.4
cyanomethyl                CN(C)CC(=O)CC#N                CN=C(CC#N)CN(C)C + O                -1.6
chloromethyl               CN(C)CC(=O)CCl                 CN=C(CCl)CN(C)C + O                 -2.1
2-hydroxyethyl             CN(C)CC(=O)CCO                 CN=C(CCO)CN(C)C + O                 -2.0